## Geometry and vibrations (computed, gas phase, Å, at the energy minimum)

### C=C(C)CC(=S)SC, C6H10S2

Vibrational wavenumbers, cm⁻¹: 5, 64, 96, 164, 175, 185, 225, 280, 369, 392, 431, 455, 547, 646, 736, 763, 831, 888, 918, 975, 983, 990, 1000, 1068, 1080, 1171, 1267, 1300, 1317, 1358, 1418, 1452, 1459, 1470, 1477, 1487, 1500, 1702, 3034, 3046, 3052, 3098, 3107, 3130, 3144, 3153, 3157, 3233
Zero-point energy: 382 kJ/mol
Entropy at 298.15 K (vibrations below 60 cm^-1 counted as 60): 418.0 J/(mol K)
Rotational constants (GHz): 2.023, 1.027, 0.772

18
C6H10S2
H -1.0357 1.4864 1.2158
C -0.4607 1.1513 0.3529
H 0.7749 -0.8549 1.9268
H -0.5069 1.9186 -0.4215
H 1.7686 1.9995 -0.8920
H -1.5072 -2.0657 -3.2633
C 1.2293 0.1339 1.9930
C 1.9708 1.4275 0.0032
H 3.0059 1.2732 0.2745
C -1.1098 -0.1203 -0.1594
H 0.7783 0.6289 2.8546
S -0.8268 -0.3300 -1.8526
H 2.2957 0.0197 2.1744
S -1.9374 -1.1522 0.7954
C -1.6182 -1.8984 -2.1945
H -1.1340 -2.6920 -1.6318
C 0.9823 0.9261 0.7460
H -2.6689 -1.8515 -1.9214

### CC(=O)O[C@H](Cc1ccc(C#N)cc1)N=O, C11H10N2O3

Vibrational wavenumbers, cm⁻¹: 26, 37, 48, 67, 85, 95, 112, 137, 162, 191, 248, 275, 338, 378, 407, 408, 426, 437, 546, 548, 590, 605, 652, 656, 682, 735, 772, 796, 827, 855, 858, 913, 954, 977, 991, 1009, 1041, 1045, 1071, 1120, 1138, 1201, 1219, 1224, 1236, 1253, 1267, 1319, 1349, 1367, 1374, 1413, 1446, 1479, 1480, 1487, 1549, 1614, 1616, 1662, 1822, 2280, 3067, 3067, 3080, 3121, 3143, 3186, 3187, 3190, 3211, 3212
Zero-point energy: 511 kJ/mol
Entropy at 298.15 K (vibrations below 60 cm^-1 counted as 60): 524.0 J/(mol K)
Rotational constants (GHz): 1.082, 0.279, 0.260

26
C11H10N2O3
N 5.0429 2.5215 -0.0171
C 4.0348 2.0219 -0.2920
H -0.8036 -1.5163 -1.8769
O -1.3619 -1.0398 0.6758
C 1.7508 2.1588 -1.1702
H 1.2738 -1.6283 -0.5758
C -1.4942 -1.8664 2.8712
H -0.2551 2.1368 -1.9136
N -2.3005 1.0064 -0.2000
H -2.2024 -2.1856 3.6266
C -0.9537 -0.4720 -1.6066
H 1.8916 3.2168 -1.3348
O -3.4256 -1.3121 1.5388
C 0.3633 0.1803 -1.2824
C -1.9368 -0.4313 -0.4462
H -0.8363 -2.6881 2.5970
C 2.6167 0.0292 -0.4180
C -2.2357 -1.3857 1.6661
H -1.4267 0.0273 -2.4517
H -2.8867 -0.8993 -0.7099
H 3.4265 -0.5532 -0.0037
C 2.7877 1.3984 -0.6294
C 1.4088 -0.5686 -0.7431
O -2.1508 1.3597 0.9373
H -0.8753 -1.0571 3.2529
C 0.5485 1.5465 -1.4941

### OC[C@H](COC(F)(F)F)C(F)(F)F, C5H6F6O2

Vibrational wavenumbers, cm⁻¹: 20, 37, 47, 92, 121, 145, 219, 229, 245, 291, 326, 348, 412, 440, 468, 535, 577, 595, 625, 636, 698, 722, 809, 896, 919, 988, 1012, 1089, 1133, 1138, 1161, 1200, 1211, 1240, 1275, 1281, 1300, 1319, 1358, 1385, 1410, 1439, 1464, 1515, 1528, 3058, 3076, 3083, 3136, 3145, 3847
Zero-point energy: 330 kJ/mol
Entropy at 298.15 K (vibrations below 60 cm^-1 counted as 60): 471.4 J/(mol K)
Rotational constants (GHz): 1.439, 0.403, 0.364

19
C5H6F6O2
F 1.7121 2.5166 -0.8448
O 1.6058 -0.9143 1.2741
H 0.3026 1.1464 0.6210
F -1.6665 -2.3212 1.3676
H -0.9907 -1.1749 -0.8544
F -0.1918 2.9978 -1.7059
F -2.6802 -0.4726 0.9323
H 0.6386 -2.5430 0.4171
C 0.8197 -1.4808 0.2462
C -0.5140 -0.7589 0.0356
F -1.0438 -0.4992 2.3327
H 1.4011 -1.3772 -0.6656
H 1.2060 -1.1162 2.1222
F 1.3322 2.0712 -2.9178
O 0.3504 0.8579 -1.4322
C 0.7923 2.0915 -1.7140
H -1.2723 1.2572 -0.2143
C -1.4810 -1.0126 1.1692
C -0.3206 0.7322 -0.1689

### CC[C@H](CN(C)C)N=O, C6H14N2O

Vibrational wavenumbers, cm⁻¹: 34, 69, 78, 109, 130, 230, 246, 262, 288, 328, 354, 387, 391, 468, 517, 596, 764, 849, 871, 935, 999, 1037, 1071, 1079, 1098, 1119, 1133, 1145, 1193, 1240, 1291, 1304, 1311, 1321, 1362, 1385, 1413, 1425, 1445, 1469, 1485, 1492, 1496, 1504, 1509, 1512, 1513, 1518, 1592, 2917, 2933, 2940, 3040, 3043, 3057, 3070, 3080, 3084, 3089, 3118, 3125, 3128, 3134
Zero-point energy: 533 kJ/mol
Entropy at 298.15 K (vibrations below 60 cm^-1 counted as 60): 432.7 J/(mol K)
Rotational constants (GHz): 2.719, 0.924, 0.814

23
C6H14N2O
H 0.7818 0.8825 -3.1392
H 0.1457 1.8423 2.9913
H -0.3848 -2.3657 -2.2303
H 0.4080 1.2342 0.5450
H 0.1840 -1.3269 -3.5419
H -0.5118 -1.0758 2.3092
O 2.4993 0.2635 0.7738
H -0.7271 1.3217 -2.3129
H -0.6029 -1.5756 -0.1209
H -1.5299 0.3011 1.9278
H -0.4210 0.6287 4.1378
C 0.1354 0.7753 3.2139
N 1.5624 -0.4898 0.8824
H -1.4253 -1.0624 -2.8426
C 0.2789 0.8938 -2.1742
C 0.2390 0.1750 0.7486
C -0.3858 -1.3474 -2.6149
C -0.4937 -0.0100 2.0722
H 1.1638 0.4630 3.3903
H -1.5013 -0.0908 -0.4691
N 0.2295 -0.4581 -1.6470
H 0.8445 1.5446 -1.5113
C -0.4886 -0.5232 -0.3878

### CCO[C@]12C[C@H](Br)C[C@@H](S)[C@@]1(C(=O)[C@@](O)(C#N)N(C)C)C2, C14H21BrN2O3S

Vibrational wavenumbers, cm⁻¹: 36, 41, 61, 76, 88, 99, 104, 113, 126, 132, 153, 158, 166, 197, 215, 219, 236, 242, 264, 273, 282, 287, 298, 323, 332, 361, 395, 398, 417, 426, 464, 466, 471, 509, 526, 564, 584, 618, 635, 671, 701, 755, 761, 811, 819, 850, 877, 908, 916, 921, 941, 966, 971, 980, 1036, 1045, 1074, 1081, 1086, 1088, 1100, 1121, 1134, 1140, 1148, 1167, 1185, 1195, 1204, 1215, 1238, 1244, 1255, 1283, 1288, 1305, 1310, 1318, 1356, 1382, 1393, 1403, 1406, 1410, 1434, 1447, 1475, 1479, 1487, 1491, 1498, 1501, 1507, 1509, 1516, 1525, 1530, 1751, 2289, 2695, 3010, 3017, 3018, 3045, 3048, 3051, 3061, 3092, 3102, 3103, 3103, 3104, 3117, 3131, 3138, 3139, 3142, 3154, 3242, 3669
Zero-point energy: 894 kJ/mol
Entropy at 298.15 K (vibrations below 60 cm^-1 counted as 60): 659.8 J/(mol K)
Rotational constants (GHz): 0.381, 0.150, 0.121

42
C14H21BrN2O3S
H 1.1190 -2.2270 -0.3074
C 0.0277 -0.9716 -2.6079
O 0.3138 0.9585 -1.1817
Br -0.8280 -2.9037 -4.4914
H 0.7306 1.8773 4.0231
H 1.1964 2.8379 -2.8378
C -0.1934 -0.9140 2.8321
C -0.6317 0.3644 2.2205
H 2.1688 1.3211 -0.3594
H 2.1917 0.7195 -2.0228
N 0.5169 1.2150 2.0068
S -1.1368 -3.7630 0.3129
H 1.3768 -0.6574 0.6099
N 0.1002 -1.9395 3.2777
C 0.1608 -0.4274 -1.2035
C -1.8769 -2.3946 -1.8925
H 0.9998 -0.9547 -3.1032
H -0.4804 2.4061 0.5866
H -2.3747 1.0848 2.4859
H 2.1610 2.0228 2.9836
C 0.1080 2.5223 1.4923
C 1.3061 1.3954 3.2264
H 1.1129 3.4554 -1.1872
H -2.5200 -1.6053 -2.2869
H 1.0087 3.0804 1.2442
H -2.6272 -1.9101 0.0397
H -0.6369 -0.3013 -3.1557
H 1.6757 0.4365 3.5823
H -0.4641 3.0896 2.2320
C 0.7942 -1.2154 -0.1074
C -1.6623 -2.1610 -0.3935
C 1.6691 1.3836 -1.3302
H -0.7953 -3.3195 1.5296
C -1.3135 -0.0114 0.8592
C 1.6643 2.7980 -1.8562
O -1.6073 0.9214 3.0564
C -0.7030 -0.9993 -0.0867
H 0.1284 -3.1104 -2.2387
C -0.5592 -2.3670 -2.6356
H 2.6850 3.1685 -1.9404
H -2.3862 -3.3463 -2.0414
O -2.4189 0.4412 0.6661

### C=CS[C@H](Br)C=C, C5H7BrS

Vibrational wavenumbers, cm⁻¹: 58, 85, 95, 149, 214, 244, 320, 352, 423, 581, 630, 679, 742, 785, 927, 941, 963, 992, 1006, 1049, 1142, 1184, 1259, 1295, 1321, 1422, 1458, 1638, 1681, 3127, 3150, 3151, 3167, 3179, 3246, 3248
Zero-point energy: 275 kJ/mol
Entropy at 298.15 K (vibrations below 60 cm^-1 counted as 60): 399.4 J/(mol K)
Rotational constants (GHz): 1.733, 1.011, 0.761

14
C5H7BrS
H 0.0874 -0.8727 2.1229
H 1.4820 -0.4532 -1.4569
C -1.1671 -0.5414 0.4246
H -3.2384 -0.2699 0.6725
H 1.7156 1.6000 -2.7728
H 1.5155 2.6218 -1.2396
S 1.3559 0.5311 0.7555
C 1.5567 1.6474 -1.7054
H -1.1815 -0.4160 -0.6508
H -2.2744 -0.5902 2.2169
Br 0.8321 -2.5384 0.4417
C 1.4397 0.5258 -0.9944
C -2.2859 -0.4639 1.1426
C 0.1625 -0.7804 1.0432